## Isomers (computed, isolated molecules, 298.15 K)

### C8H10O2 (±0.2 kcal/mol)

isomer	enthalpy above the lowest of these (kcal/mol)
C#C[C@H]1CCC(=O)[C@@H](O)C1	0.5
C#C[C@H]1CCC(=O)[C@H](O)C1	0.0

### C17H14F4N2O (±0.3 kcal/mol)

isomer	enthalpy above the lowest of these (kcal/mol)
Fc1ccncc1/C=N\c1c(C(F)(F)F)ccc2c1OCCCC2	2.6
Fc1ccncc1/C=N/c1c(C(F)(F)F)ccc2c1OCCCC2	0.0

### C13H15NO4S (±0.8 kcal/mol)

isomer	enthalpy above the lowest of these (kcal/mol)
COc1c2c(cc3c1[C@H](O)C[C@@H]3O)S[C@H](/C=N/O)C2	42.3
CS(=O)(=O)c1cccc(N[C@H]2C[C@@H]3C[C@@]32C(=O)O)c1	25.5
CC(=O)[C@]1(Oc2c(O)ccnc2C=O)CCCSC1	12.4
C=CC[C@H]1SC[C@@H](C(=O)O)[C@@H]1C(=O)Oc1cc[nH]c1	0.0

### C9H8Cl2 (±0.2 kcal/mol)

isomer	enthalpy above the lowest of these (kcal/mol)
ClC/C=C\c1ccc(Cl)cc1	1.4
ClC/C=C/c1ccc(Cl)cc1	0.0

### C7H13BO2 (±0.2 kcal/mol)

isomer	enthalpy above the lowest of these (kcal/mol)
C=C(C)[C@H]1CC[C@H]1B(O)O	1.4
C=C(C)[C@H]1CC[C@@H]1B(O)O	0.0

### C8H11N7O2 (±0.7 kcal/mol)

isomer	enthalpy above the lowest of these (kcal/mol)
CC(=O)Nc1noc(N(C)Cc2cn[nH]n2)n1	14.7
CC(C)n1nc(NC(=O)c2ncon2)nc1N	0.0

### C17H33NOS (±0.3 kcal/mol)

isomer	enthalpy above the lowest of these (kcal/mol)
CC1(C)CCC[C@H]2[C@@H](C1)[C@H](CO)CCSN2C(C)(C)C	3.6
CC1(C)CCC[C@H]2[C@H](C1)[C@@H](CO)CCSN2C(C)(C)C	2.8
CC1(C)CCC[C@H]2[C@H](C1)[C@H](CO)CCSN2C(C)(C)C	1.3
CC1(C)CCC[C@H]2[C@@H](C1)[C@@H](CO)CCSN2C(C)(C)C	0.0

### C9H20N2O2Si (±0.6 kcal/mol)

isomer	enthalpy above the lowest of these (kcal/mol)
C[Si](C)(CCN)[C@H]1COCN(C=O)C1	26.3
CO/C(C[Si](C)(C)C)=N/CNC(C)=O	11.6
CC(=O)NCC(=O)N(C)C[Si](C)(C)C	0.0